**Interaction energies (calculated, isolated molecules, molecules kept rigid in the shapes that they have in contact, zero with the same shapes far apart, machine-learned potential, ±0.1 kcal/mol)**

**methane, C and hydroxylamine, NO, C···H**

distance (Å): interaction energy (kcal/mol)
2.11: -0.2
2.31: -1.4
2.51: -1.6
2.71: -1.5
2.91: -1.2
3.21: -0.9
3.51: -0.6
4.01: -0.3
4.51: -0.2
5.51: -0.1
6.51: 0.0
8.51: 0.0

**ethylene, C=C and dimethyl disulfide, CSSC, C···S**

3.59: -1.1
3.79: -2.1
3.99: -2.3
4.19: -2.1
4.39: -1.9
4.69: -1.4
4.99: -1.1
5.49: -0.6
5.99: -0.4
6.99: -0.1
7.99: -0.1
9.99: 0.0

**CBC#N and phenol, Oc1ccccc1, B···C**

2.29: -3.4
2.49: -6.7
2.69: -7.5
2.89: -7.1
3.09: -6.2
3.39: -4.8
3.69: -3.6
4.19: -2.2
4.69: -1.4
5.69: -0.6
6.69: -0.3
8.69: -0.1

**C[C@@H]1C[C@@H]1Br and water, O, Br···H**

2.21: -1.9
2.41: -3.6
2.61: -4.0
2.81: -3.8
3.01: -3.4
3.31: -2.6
3.61: -1.9
4.11: -1.1
4.61: -0.7
5.61: -0.3
6.61: -0.2
8.61: -0.1

**C=C=CC(N)=O and dimethyl sulfide, CSC, H···S**

2.31: -3.1
2.51: -5.0
2.71: -5.5
2.91: -5.2
3.11: -4.6
3.41: -3.6
3.71: -2.7
4.21: -1.7
4.71: -1.1
5.71: -0.5
6.71: -0.3
8.71: -0.1

**N=C=NCCN and phenol, Oc1ccccc1, N···H**

1.68: -5.6
1.88: -9.8
2.08: -10.7
2.28: -10.2
2.48: -9.1
2.78: -7.3
3.08: -5.7
3.58: -3.7
4.08: -2.4
5.08: -1.1
6.08: -0.6
8.08: -0.2